**Reaction enthalpies from bond strengths, computed (gas phase, 298.15 K, bond dissociation enthalpies in kJ/mol, ±2 kJ/mol)**

CC(=O)ON1CCC(Cc2ccccc2)CC1 + N (ammonia) -> Nc1ccccc1 (aniline) + CC(=O)ON1CCC(C)CC1; broken C-C in CC(=O)ON1CCC(Cc2ccccc2)CC1 428.4, N-H in N (ammonia) 448.6; formed C-N in Nc1ccccc1 (aniline) 434.9, C-H in CC(=O)ON1CCC(C)CC1 423.9; ΔH 877.0 - 858.8 = 18.2 kJ/mol

O=[N+]([O-])C(S)c1ccccc1 + Br (hydrogen bromide) -> Brc1ccccc1 (bromobenzene) + O=[N+]([O-])CS; broken C-C in O=[N+]([O-])C(S)c1ccccc1 375.0, Br-H in Br (hydrogen bromide) 364.7; formed C-Br in Brc1ccccc1 (bromobenzene) 343.3, C-H in O=[N+]([O-])CS 366.2; ΔH 739.7 - 709.5 = 30.2 kJ/mol

COc1cc(C(C)(C)C)no1 + [H][H] (hydrogen) -> CC(C)C (isobutane) + COc1ccno1; broken C-C in COc1cc(C(C)(C)C)no1 441.4, H-H in [H][H] (hydrogen) 435.4; formed C-H in CC(C)C (isobutane) 404.9, C-H in COc1ccno1 485.0; ΔH 876.8 - 889.9 = -13.1 kJ/mol

C[Si](C)(C)CSSCc1cccs1 + Cl (hydrogen chloride) -> C[Si](C)(C)CSSCc1sccc1Cl + [H][H] (hydrogen); broken C-H in C[Si](C)(C)CSSCc1cccs1 485.3, Cl-H in Cl (hydrogen chloride) 431.1; formed C-Cl in C[Si](C)(C)CSSCc1sccc1Cl 413.7, H-H in [H][H] (hydrogen) 435.4; ΔH 916.4 - 849.1 = 67.3 kJ/mol

CCC(C)(C)N(C)C + [H][H] (hydrogen) -> CC (ethane) + CC(C)N(C)C; broken C-C in CCC(C)(C)N(C)C 330.0, H-H in [H][H] (hydrogen) 435.4; formed C-H in CC (ethane) 422.8, C-H in CC(C)N(C)C 382.6; ΔH 765.4 - 805.4 = -40.0 kJ/mol